Computed conformers (gas phase, atoms numbered as in the SMILES, hydrogens last, from a machine-learned potential, ±0.1 kcal/mol):

**C[C@]1(C(=O)O)C[C@H](Oc2cnno2)S[C@H]1B(O)O**

| conformer | shape | energy above the lowest (kcal/mol) |
| --- | --- | --- |
| 1 | C1-C2-C3-O4 -117°; C2-C3-O5-H22 179°; C6-C7-O8-C9 170°; C7-O8-C9-C10 2°; S14-C15-B16-O17 -164° | 0.00 |
| 2 | C1-C2-C3-O4 78°; C2-C3-O5-H22 177°; C6-C7-O8-C9 173°; C7-O8-C9-C10 -1°; S14-C15-B16-O17 6°; hydrogen bond O18-H···O4 1.96 Å | 2.74 |
| 3 | C1-C2-C3-O4 99°; C2-C3-O5-H22 177°; C6-C7-O8-C9 80°; C7-O8-C9-C10 -1°; S14-C15-B16-O17 -97° | 2.93 |
| 4 | C1-C2-C3-O4 83°; C2-C3-O5-H22 177°; C6-C7-O8-C9 170°; C7-O8-C9-C10 2°; S14-C15-B16-O17 -178° | 3.55 |
| 5 | C1-C2-C3-O4 -113°; C2-C3-O5-H22 -176°; C6-C7-O8-C9 175°; C7-O8-C9-C10 174°; S14-C15-B16-O17 10° | 3.75 |

**C[C@]1(C(=O)O)C[C@@H](Oc2cnno2)S[C@@H]1B(O)O**

| conformer | shape | energy above the lowest (kcal/mol) |
| --- | --- | --- |
| 1 | C1-C2-C3-O4 -3°; C2-C3-O5-H22 -179°; C6-C7-O8-C9 -174°; C7-O8-C9-C10 -175°; S14-C15-B16-O17 166° | 0.00 |
| 2 | C1-C2-C3-O4 -173°; C2-C3-O5-H22 178°; C6-C7-O8-C9 -173°; C7-O8-C9-C10 -176°; S14-C15-B16-O17 166° | 0.39 |
| 3 | C1-C2-C3-O4 -66°; C2-C3-O5-H22 -178°; C6-C7-O8-C9 -178°; C7-O8-C9-C10 -172°; S14-C15-B16-O17 -25° | 2.77 |
| 4 | C1-C2-C3-O4 101°; C2-C3-O5-H22 177°; C6-C7-O8-C9 -77°; C7-O8-C9-C10 178°; S14-C15-B16-O17 -88° | 3.47 |
| 5 | C1-C2-C3-O4 -12°; C2-C3-O5-H22 179°; C6-C7-O8-C9 73°; C7-O8-C9-C10 161°; S14-C15-B16-O17 15° | 5.80 |

**C[C@]1(C(=O)O)CCCC[C@H]1CN[C@H]1CC[C@@H]2CCCCC[C@@H]2CC1**

| conformer | shape | energy above the lowest (kcal/mol) |
| --- | --- | --- |
| 1 | C1-C2-C3-O4 123°; C2-C3-O5-H28 -180°; C9-C10-C11-N12 -61°; C10-C11-N12-C13 -168°; C11-N12-C13-C14 83°; C1 on C2 equatorial; C3 on C2 axial; C11 on C10 equatorial | 0.00 |
| 2 | C1-C2-C3-O4 -130°; C2-C3-O5-H28 177°; C9-C10-C11-N12 -164°; C10-C11-N12-C13 -162°; C11-N12-C13-C14 168°; C1 on C2 axial; C3 on C2 equatorial; C11 on C10 axial | 0.75 |
| 3 | C1-C2-C3-O4 -13°; C2-C3-O5-H28 176°; C9-C10-C11-N12 77°; C10-C11-N12-C13 174°; C11-N12-C13-C14 157°; C1 on C2 equatorial; C3 on C2 axial; C11 on C10 equatorial | 1.07 |
| 4 | C1-C2-C3-O4 -108°; C2-C3-O5-H28 -177°; C9-C10-C11-N12 -72°; C10-C11-N12-C13 172°; C11-N12-C13-C14 -78°; C1 on C2 equatorial; C3 on C2 axial; C11 on C10 equatorial | 3.42 |
| 5 | C1-C2-C3-O4 -8°; C2-C3-O5-H28 176°; C9-C10-C11-N12 73°; C10-C11-N12-C13 161°; C11-N12-C13-C14 58° | 4.84 |

**C[C@]1(C(=O)O)CCCC[C@@H]1CNC1CC[C@H]2CCCCC[C@@H]2CC1**

| conformer | shape | energy above the lowest (kcal/mol) |
| --- | --- | --- |
| 1 | C1-C2-C3-O4 -18°; C2-C3-O5-H28 174°; C9-C10-C11-N12 -179°; C10-C11-N12-C13 172°; C11-N12-C13-C14 156°; C1 on C2 axial; C3 on C2 equatorial; C11 on C10 equatorial | 0.00 |
| 2 | C1-C2-C3-O4 146°; C2-C3-O5-H28 -176°; C9-C10-C11-N12 65°; C10-C11-N12-C13 168°; C11-N12-C13-C14 154°; C1 on C2 axial; C3 on C2 equatorial; C11 on C10 equatorial | 2.48 |
| 3 | C1-C2-C3-O4 -9°; C2-C3-O5-H28 178°; C9-C10-C11-N12 64°; C10-C11-N12-C13 -100°; C11-N12-C13-C14 156°; C1 on C2 axial; C3 on C2 equatorial; C11 on C10 equatorial | 3.51 |
| 4 | C1-C2-C3-O4 158°; C2-C3-O5-H28 -176°; C9-C10-C11-N12 -177°; C10-C11-N12-C13 172°; C11-N12-C13-C14 -167° | 3.89 |
| 5 | C1-C2-C3-O4 -109°; C2-C3-O5-H28 7°; C9-C10-C11-N12 166°; C10-C11-N12-C13 167°; C11-N12-C13-C14 54°; hydrogen bond O5-H···N12 1.70 Å | 4.65 |